**Geometry, computed (isolated molecules, Å, at the energy minimum)**

CP(C)c1cncc2cccc(C#Cc3ccccn3)c12, C18H15N2P

Rotational constants (GHz): 0.523, 0.178, 0.138

36
CP(C)c1cncc2cccc(C#Cc3ccccn3)c12
C -1.0618 -1.2232 -1.5027
P -1.1130 -1.2545 0.3390
C -2.4904 -2.4582 0.5123
C -1.9653 0.3500 0.6432
C -3.2777 0.3396 1.0723
N -4.0467 1.4310 1.3306
C -3.4894 2.5962 1.1365
C -2.1473 2.7769 0.7195
C -1.6469 4.0875 0.5566
C -0.3457 4.2881 0.1801
C 0.4878 3.1786 -0.0196
C 0.0323 1.8774 0.1348
C 1.0044 0.8501 -0.0410
C 1.9238 0.0802 -0.2114
C 2.9056 -0.9494 -0.3622
C 2.6452 -2.2184 0.1652
C 3.6036 -3.2076 0.0102
C 4.7795 -2.8980 -0.6602
C 4.9438 -1.6055 -1.1474
N 4.0379 -0.6371 -1.0123
C -1.3355 1.6338 0.4906
H -0.6713 -2.1793 -1.8530
H -0.3957 -0.4381 -1.8519
H -2.0574 -1.0688 -1.9191
H -2.0919 -3.4179 0.1809
H -3.3615 -2.2158 -0.0971
H -2.7894 -2.5673 1.5534
H -3.7890 -0.5965 1.2310
H -4.1003 3.4747 1.3163
H -2.3115 4.9219 0.7374
H 0.0480 5.2856 0.0504
H 1.5242 3.3228 -0.2897
H 1.7101 -2.3943 0.6784
H 3.4368 -4.1990 0.4068
H 5.5562 -3.6347 -0.8041
H 5.8487 -1.3309 -1.6737

CP(C)c1cncc2ccccc12, C11H12NP

Rotational constants (GHz): 1.227, 0.570, 0.415

25
CP(C)c1cncc2ccccc12
C 0.1445 1.5917 2.2274
P 1.0686 1.7751 0.6439
C 0.4709 3.4425 0.1733
C 0.0403 0.6922 -0.4140
C -0.8590 1.1750 -1.3374
N -1.6400 0.4066 -2.1479
C -1.5289 -0.8925 -2.0283
C -0.6372 -1.5351 -1.1328
C -0.5540 -2.9445 -1.0558
C 0.3317 -3.5372 -0.1940
C 1.1720 -2.7369 0.6104
C 1.1039 -1.3671 0.5551
C 0.1854 -0.7273 -0.3142
H 0.2670 0.5838 2.6201
H 0.5528 2.2928 2.9552
H -0.9184 1.7920 2.0910
H 0.9460 4.1573 0.8447
H -0.6108 3.5450 0.2621
H 0.7778 3.6850 -0.8427
H -0.9971 2.2382 -1.4697
H -2.1636 -1.5011 -2.6641
H -1.1971 -3.5423 -1.6884
H 0.3967 -4.6140 -0.1319
H 1.8814 -3.2112 1.2740
H 1.7673 -0.7680 1.1641